Effects of one substituent, computed (isolated molecules, 298.15 K, ±0.02 eV):

Bond dissociation enthalpy

{"substituent": "H", "molecule": "CCc1cccc(N(C)C)c1", "product": "C[CH]c1cccc(N(C)C)c1 + [H]", "bond_dissociation_enthalpy_ev": 3.806}
{"substituent": "ethyl", "molecule": "CCCCc1cccc(N(C)C)c1", "product": "CCC[CH]c1cccc(N(C)C)c1 + [H]", "bond_dissociation_enthalpy_ev": 3.828}
{"substituent": "nitro", "molecule": "CN(C)c1cccc(CC[N+](=O)[O-])c1", "product": "CN(C)c1cccc([CH]C[N+](=O)[O-])c1 + [H]", "bond_dissociation_enthalpy_ev": 3.881}
{"substituent": "fluoro", "molecule": "CN(C)c1cccc(CCF)c1", "product": "CN(C)c1cccc([CH]CF)c1 + [H]", "bond_dissociation_enthalpy_ev": 3.891}
{"substituent": "methylsulfonyl", "molecule": "CN(C)c1cccc(CCS(C)(=O)=O)c1", "product": "CN(C)c1cccc([CH]CS(C)(=O)=O)c1 + [H]", "bond_dissociation_enthalpy_ev": 3.925}

Deprotonation enthalpy

{"substituent": "fluoro", "molecule": "NCCC(=O)C(=O)CF", "product": "NC[CH-]C(=O)C(=O)CF", "deprotonation_enthalpy_ev": 14.859}
{"substituent": "isopropenyl", "molecule": "C=C(C)CC(=O)C(=O)CCN", "product": "C=C(C)CC(=O)C(=O)[CH-]CN", "deprotonation_enthalpy_ev": 15.151}
{"substituent": "H", "molecule": "CC(=O)C(=O)CCN", "product": "CC(=O)C(=O)[CH-]CN", "deprotonation_enthalpy_ev": 15.167}
{"substituent": "tert-butyl", "molecule": "CC(C)(C)CC(=O)C(=O)CCN", "product": "CC(C)(C)CC(=O)C(=O)[CH-]CN", "deprotonation_enthalpy_ev": 15.183}
{"substituent": "4-aminophenyl", "molecule": "NCCC(=O)C(=O)Cc1ccc(N)cc1", "product": "NC[CH-]C(=O)C(=O)Cc1ccc(N)cc1", "deprotonation_enthalpy_ev": 15.184}

Loss of hydrogen from the alcohol

{"substituent": "aminomethyl", "molecule": "NCCC(O)CCN", "product": "NCCC(=O)CCN + [H][H]", "reaction_enthalpy_ev": 0.614}
{"substituent": "amino", "molecule": "NCCC(O)CN", "product": "NCCC(=O)CN + [H][H]", "reaction_enthalpy_ev": 0.684}
{"substituent": "ethynyl", "molecule": "C#CCC(O)CCN", "product": "C#CCC(=O)CCN + [H][H]", "reaction_enthalpy_ev": 0.720}
{"substituent": "mercapto", "molecule": "NCCC(O)CS", "product": "NCCC(=O)CS + [H][H]", "reaction_enthalpy_ev": 0.742}
{"substituent": "fluoro", "molecule": "NCCC(O)CF", "product": "NCCC(=O)CF + [H][H]", "reaction_enthalpy_ev": 0.826}